Calculated positions (Å), relaxed molecules. Atoms in the order of the SMILES, hydrogens last

NCC[C@@H](Br)C(F)(F)F

Bonds of each atom but hydrogen, with their lengths:
N1: C2 1.461, H10 1.012, H11 1.009
C2: N1 1.461, C3 1.521, H12 1.090, H13 1.094
C3: C2 1.521, C4 1.519, H14 1.093, H15 1.089
C4: C3 1.519, Br5 1.940, C6 1.514, H16 1.087
Br5: C4 1.940
C6: C4 1.514, F7 1.331, F8 1.334, F9 1.343
F7: C6 1.331
F8: C6 1.334
F9: C6 1.343

Angles: N1–C2–C3 110°, C2–C3–C4 112°, C3–C4–Br5 111°, C3–C4–C6 112°, Br5–C4–C6 109°, C4–C6–F7 113°, C4–C6–F8 113°, C4–C6–F9 109°, F7–C6–F8 108°, F7–C6–F9 107°, F8–C6–F9 107°

Positions:
N1 0.468 -0.145 2.124
C2 1.332 -0.217 0.948
C3 0.497 -0.495 -0.292
C4 -0.537 0.589 -0.542
Br5 0.309 2.251 -1.076
C6 -1.542 0.187 -1.600
F7 -2.451 1.133 -1.826
F8 -0.967 -0.113 -2.766
F9 -2.204 -0.907 -1.191
H10 0.172 -1.071 2.405
H11 0.962 0.255 2.908
H12 1.834 0.744 0.838
H13 2.110 -0.983 1.020
H14 -0.039 -1.438 -0.156
H15 1.137 -0.603 -1.167
H16 -1.081 0.812 0.372

O=CCC(=O)c1ccc(F)cc1

Bonds of each atom but hydrogen, with their lengths:
O1: C2 1.205
C2: O1 1.205, C3 1.511, H13 1.103
C3: C2 1.511, C4 1.524, H14 1.086, H15 1.089
C4: C3 1.524, O5 1.214, C6 1.487
O5: C4 1.214
C6: C4 1.487, C7 1.396, C12 1.398
C7: C6 1.396, C8 1.389, H16 1.081
C8: C7 1.389, C9 1.382, H17 1.080
C9: C8 1.382, F10 1.338, C11 1.386
F10: C9 1.338
C11: C9 1.386, C12 1.384, H18 1.080
C12: C6 1.398, C11 1.384, H19 1.080

Angles: O1–C2–C3 124°, C2–C3–C4 110°, C3–C4–O5 120°, C3–C4–C6 118°, O5–C4–C6 122°, C4–C6–C7 122°, C4–C6–C12 118°, C7–C6–C12 120°, C6–C7–C8 120°, C7–C8–C9 118°, C8–C9–F10 119°, C8–C9–C11 123°, F10–C9–C11 119°, C9–C11–C12 118°, C6–C12–C11 121°

Positions:
O1 -2.299 2.424 0.227
C2 -2.639 1.270 0.303
C3 -2.286 0.222 -0.727
C4 -1.365 -0.819 -0.102
O5 -1.830 -1.851 0.338
C6 0.088 -0.518 -0.013
C7 0.611 0.732 -0.349
C8 1.973 0.979 -0.230
C9 2.790 -0.043 0.216
F10 4.104 0.186 0.326
C11 2.303 -1.295 0.558
C12 0.943 -1.525 0.444
H13 -3.231 0.906 1.159
H14 -1.838 0.707 -1.589
H15 -3.195 -0.306 -1.013
H16 -0.037 1.531 -0.681
H17 2.400 1.940 -0.475
H18 2.985 -2.057 0.904
H19 0.519 -2.483 0.706

CC[C@@H](C)OC(=O)Cc1ccc(Cl)cc1

Bonds of each atom but hydrogen, with their lengths:
C1: C2 1.522, H16 1.089, H17 1.089, H18 1.090
C2: C1 1.522, C3 1.515, H19 1.091, H20 1.092
C3: C2 1.515, C4 1.512, O5 1.450, H21 1.091
C4: C3 1.512, H22 1.090, H23 1.089, H24 1.087
O5: C3 1.450, C6 1.339
C6: O5 1.339, O7 1.206, C8 1.511
O7: C6 1.206
C8: C6 1.511, C9 1.508, H25 1.088, H26 1.088
C9: C8 1.508, C10 1.393, C15 1.394
C10: C9 1.393, C11 1.390, H27 1.082
C11: C10 1.390, C12 1.387, H28 1.079
C12: C11 1.387, Cl13 1.732, C14 1.389
Cl13: C12 1.732
C14: C12 1.389, C15 1.389, H29 1.078
C15: C9 1.394, C14 1.389, H30 1.081

Angles: C1–C2–C3 113°, C2–C3–C4 113°, C2–C3–O5 106°, C4–C3–O5 109°, C3–O5–C6 117°, O5–C6–O7 125°, O5–C6–C8 111°, O7–C6–C8 125°, C6–C8–C9 109°, C8–C9–C10 121°, C8–C9–C15 120°, C10–C9–C15 119°, C9–C10–C11 121°, C10–C11–C12 119°, C11–C12–Cl13 119°, C11–C12–C14 121°, Cl13–C12–C14 119°, C12–C14–C15 119°, C9–C15–C14 121°

Positions:
C1 0.516 2.352 -0.603
C2 -0.888 2.616 -0.079
C3 -1.295 1.664 1.027
C4 -2.666 1.952 1.595
O5 -1.292 0.340 0.437
C6 -1.027 -0.683 1.260
O7 -0.858 -0.578 2.449
C8 -0.911 -1.974 0.484
C9 0.399 -1.996 -0.263
C10 0.458 -1.673 -1.617
C11 1.672 -1.650 -2.294
C12 2.836 -1.949 -1.601
Cl13 4.353 -1.928 -2.436
C14 2.805 -2.270 -0.250
C15 1.583 -2.291 0.411
H16 0.598 1.346 -1.012
H17 0.778 3.058 -1.389
H18 1.253 2.450 0.194
H19 -0.957 3.630 0.318
H20 -1.618 2.541 -0.888
H21 -0.550 1.665 1.824
H22 -3.416 1.911 0.805
H23 -2.683 2.947 2.038
H24 -2.919 1.228 2.366
H25 -0.965 -2.792 1.199
H26 -1.742 -2.046 -0.214
H27 -0.453 -1.433 -2.149
H28 1.718 -1.404 -3.344
H29 3.722 -2.500 0.269
H30 1.551 -2.533 1.464

C/N=C(\C[S@@](C)=O)c1ccc(F)cc1

Bonds of each atom but hydrogen, with their lengths:
C1: N2 1.453, H15 1.094, H16 1.085, H17 1.093
N2: C1 1.453, C3 1.278
C3: N2 1.278, C4 1.511, C8 1.483
C4: C3 1.511, S5 1.822, H18 1.090, H19 1.091
S5: C4 1.822, C6 1.797, O7 1.481
C6: S5 1.797, H20 1.088, H21 1.087, H22 1.088
O7: S5 1.481
C8: C3 1.483, C9 1.398, C14 1.396
C9: C8 1.398, C10 1.386, H23 1.080
C10: C9 1.386, C11 1.386, H24 1.079
C11: C10 1.386, F12 1.344, C13 1.380
F12: C11 1.344
C13: C11 1.380, C14 1.392, H25 1.080
C14: C8 1.396, C13 1.392, H26 1.081

Angles: C1–N2–C3 119°, N2–C3–C4 123°, N2–C3–C8 118°, C4–C3–C8 118°, C3–C4–S5 112°, C4–S5–C6 95°, C4–S5–O7 107°, C6–S5–O7 106°, C3–C8–C9 119°, C3–C8–C14 122°, C9–C8–C14 119°, C8–C9–C10 121°, C9–C10–C11 118°, C10–C11–F12 119°, C10–C11–C13 122°, F12–C11–C13 119°, C11–C13–C14 119°, C8–C14–C13 121°

Positions:
C1 0.452 -2.594 1.602
N2 1.037 -1.661 0.654
C3 0.427 -0.568 0.394
C4 -0.885 -0.175 1.033
S5 -2.315 -0.914 0.179
C6 -3.526 -0.395 1.401
O7 -2.566 -0.093 -1.028
C8 1.061 0.382 -0.552
C9 2.445 0.332 -0.743
C10 3.071 1.198 -1.625
C11 2.291 2.107 -2.322
F12 2.894 2.949 -3.178
C13 0.922 2.179 -2.168
C14 0.307 1.312 -1.270
H15 0.372 -2.152 2.600
H16 1.093 -3.467 1.674
H17 -0.543 -2.924 1.294
H18 -1.049 0.902 1.011
H19 -0.919 -0.526 2.065
H20 -3.353 -0.924 2.336
H21 -4.500 -0.658 0.996
H22 -3.455 0.682 1.534
H23 3.018 -0.398 -0.191
H24 4.139 1.179 -1.779
H25 0.352 2.893 -2.743
H26 -0.770 1.332 -1.175